# Conformers (computed, gas phase, atoms numbered as in the SMILES, hydrogens last, ±0.004 eV)

## CC(=O)Cc1cccnc1CC(C)=O

conformer: shape | relative energy (eV)
- 1: C1-C2-C4-C5 -169°; C2-C4-C5-C6 -88°; N9-C10-C11-C12 110°; C10-C11-C12-C13 -57° | 0.000
- 2: C1-C2-C4-C5 61°; C2-C4-C5-C6 -113°; N9-C10-C11-C12 91°; C10-C11-C12-C13 175° | 0.032
- 3: C1-C2-C4-C5 -175°; C2-C4-C5-C6 -104°; N9-C10-C11-C12 -97°; C10-C11-C12-C13 79° | 0.054
- 4: C1-C2-C4-C5 169°; C2-C4-C5-C6 -102°; N9-C10-C11-C12 -94°; C10-C11-C12-C13 83° | 0.057

## CC(=O)Cc1cccnc1Cc1ccccc1

- 1: C1-C2-C4-C5 -153°; C2-C4-C5-C6 -75°; N9-C10-C11-C12 116°; C10-C11-C12-C13 -30° | 0.000
- 2: C1-C2-C4-C5 69°; C2-C4-C5-C6 55°; N9-C10-C11-C12 -105°; C10-C11-C12-C13 -130° | 0.017
- 3: C1-C2-C4-C5 53°; C2-C4-C5-C6 -106°; N9-C10-C11-C12 -104°; C10-C11-C12-C13 -127° | 0.043
- 4: C1-C2-C4-C5 -178°; C2-C4-C5-C6 -108°; N9-C10-C11-C12 -114°; C10-C11-C12-C13 -137° | 0.052
- 5: C1-C2-C4-C5 176°; C2-C4-C5-C6 -105°; N9-C10-C11-C12 -109°; C10-C11-C12-C13 -139° | 0.056

## CC(=O)Cc1cccnc1N(C)C

- 1: C1-C2-C4-C5 -51°; C2-C4-C5-C6 135°; N9-C10-N11-C12 -16° | 0.000
- 2: C1-C2-C4-C5 -77°; C2-C4-C5-C6 -44°; N9-C10-N11-C12 -115° | 0.040
- 3: C1-C2-C4-C5 -143°; C2-C4-C5-C6 -117°; N9-C10-N11-C12 30° | 0.066
- 4: C1-C2-C4-C5 -147°; C2-C4-C5-C6 -121°; N9-C10-N11-C12 55° | 0.070

## CC(=O)Cc1ncccc1-c1ccc(C#N)cc1

- 1: C1-C2-C4-C5 -93°; C2-C4-C5-N6 72°; C9-C10-C11-C12 50° | 0.000
- 2: C1-C2-C4-C5 154°; C2-C4-C5-N6 -81°; C9-C10-C11-C12 122° | 0.014
- 3: C1-C2-C4-C5 180°; C2-C4-C5-N6 -104°; C9-C10-C11-C12 75° | 0.043